Calculated reaction energies (isolated molecules, 298.15 K, from a machine-learned potential, ±0.6 kcal/mol):

| reaction | heat of reaction (kcal/mol) | Gibbs energy of reaction (kcal/mol) |
| --- | --- | --- |
| CCC1CCCC(OC)C1 ⇌ C=CC1CCCC(OC)C1 + hydrogen ([H][H]) | 29.8 | 21.1 |
| COC1CCCC(CCCl)C1 ⇌ C=CC1CCCC(OC)C1 + hydrogen chloride (Cl) | 14.6 | 3.5 |
| COC1CCCC(C(Br)CBr)C1 ⇌ C=CC1CCCC(OC)C1 + bromine (BrBr) | 29.9 | 17.9 |
| COC1CCCC(C(C)O)C1 ⇌ C=CC1CCCC(OC)C1 + water (O) | 11.8 | 0.2 |
| ethylene (C=C) + COC1CCCC(C)C1 ⇌ C=CC1CCCC(OC)C1 + methane (C) | -4.7 | -4.1 |
| COC1CCCC(CCO)C1 ⇌ C=CC1CCCC(OC)C1 + water (O) | 8.1 | -3.2 |
| COC1CCCC(CCBr)C1 ⇌ C=CC1CCCC(OC)C1 + hydrogen bromide (Br) | 17.3 | 6.0 |
| COC1CCCC(C(C)Cl)C1 ⇌ C=CC1CCCC(OC)C1 + hydrogen chloride (Cl) | 17.6 | 6.3 |